Tautomers, computed (isolated molecules, 298.15 K, ±0.3 to 0.7 kcal/mol)

| tautomer A | tautomer B | ΔH (A to B) (kcal/mol) | ΔG (A to B) (kcal/mol) |
| --- | --- | --- | --- |
| CSC(CCCc1ccccc1)CC(C)=O | CSC(C=C(C)O)CCCc1ccccc1 | 7.5 | 7.2 |
| CSC(CCCc1ccccc1)CC(C)=O | C=C(O)CC(CCCc1ccccc1)SC | 11.0 | 11.0 |
| CC(C)c1nc(C=O)co1 | CC(C)=C1NC(C=O)=CO1 | 21.5 | 20.8 |
| COC(=O)CCC(C)C(=O)O | COC(O)=CCC(C)=C(O)O | 48.6 | 48.8 |
| COC(=O)CCC(C)C(=O)O | COC(=O)CCC(C)=C(O)O | 19.9 | 20.5 |
| COC(=O)CCC(C)C(=O)O | COC(O)=CCC(C)C(=O)O | 24.1 | 24.9 |
| CC(=O)OC1CC(C(C)=O)OC1=O | C=C(O)C1CC(OC(C)=O)C(=O)O1 | 11.9 | 11.3 |
| CC(=O)OC1CC(C(C)=O)OC1=O | CC(=O)OC1CC(=C(C)O)OC1=O | 9.1 | 8.2 |
| CC(=O)OC1CC(C(C)=O)OC1=O | C=C(O)OC1=C(O)OC(=C(C)O)C1 | 59.7 | 59.7 |
| CC(=O)OC1CC(C(C)=O)OC1=O | C=C(O)OC1CC(=C(C)O)OC1=O | 34.0 | 34.6 |
| O=CCOCC=O | O=CCOC=CO | 3.6 | 3.6 |
| O=CCOCC=O | OC=COC=CO | 10.8 | 10.0 |
| CC(=O)NCNc1cccc(NC(C)=O)c1 | C=C(O)NCNc1cccc(N=C(C)O)c1 | 35.2 | 36.5 |
| CC(=O)NCNc1cccc(NC(C)=O)c1 | C=C(O)Nc1cccc(NCNC(C)=O)c1 | 23.3 | 24.1 |
| CC(=O)NCNc1cccc(NC(C)=O)c1 | C=C(O)NCNc1cccc(NC(C)=O)c1 | 25.8 | 26.6 |
| CC(=O)NCNc1cccc(NC(C)=O)c1 | CC(=O)NCNc1cccc(N=C(C)O)c1 | 9.6 | 10.1 |